**Proton affinities, calculated (gas phase, 298.15 K, ±0.5 kcal/mol)**

CC(=O)c1ccnc(O)c1

ion formed,atom,proton affinity (kcal/mol)
CC(=O)c1cc[nH+]c(O)c1,N,216.0
CC(=[OH+])c1ccnc(O)c1,O,195.0
CC(=O)c1ccnc([OH2+])c1,O,174.6

CC(=O)OCNC(=O)C(N)Cc1ccccc1

ion formed,atom,proton affinity (kcal/mol)
CC(=O)OCNC(=O)C([NH3+])Cc1ccccc1,N,226.1
CC(=O)OCNC(=[OH+])C(N)Cc1ccccc1,O,221.7

C=CC1CCN([N+](=O)[O-])C(=O)C1

ion formed,atom,proton affinity (kcal/mol)
C=CC1CCN([N+](=O)[O-])C(=[OH+])C1,O,206.7

C#CCCC(=S)OC

ion formed,atom,proton affinity (kcal/mol)
C#CCCC(=[SH+])OC,S,206.1
C#CCCC(=S)[OH+]C,O,186.2

COC(=O)c1nc([N+](=O)[O-])co1

ion formed,atom,proton affinity (kcal/mol)
COC(=O)c1[nH+]c([N+](=O)[O-])co1,N,196.9
COC(=[OH+])c1nc([N+](=O)[O-])co1,O,189.3
C[OH+]C(=O)c1nc([N+](=O)[O-])co1,O,170.7

C=C(C)C(=O)C(=O)NC(C)=O

ion formed,atom,proton affinity (kcal/mol)
C=C(C)C(=O)C(=O)NC(C)=[OH+],O,208.0
C=C(C)C(=O)C(=[OH+])NC(C)=O,O,204.8

C=Cc1cccc(S(=O)(=O)NCBr)c1

ion formed,atom,proton affinity (kcal/mol)
C=Cc1cccc(S(=O)(=[OH+])NCBr)c1,O,193.2

NC(=O)CC(=O)OC(=O)COC(F)(F)F

ion formed,atom,proton affinity (kcal/mol)
NC(=[OH+])CC(=O)OC(=O)COC(F)(F)F,O,208.9
NC(=O)CC(=O)OC(=[OH+])COC(F)(F)F,O,195.6

CCC1CC(NC(C)=O)CCC1=O

ion formed,atom,proton affinity (kcal/mol)
CCC1CC(NC(C)=[OH+])CCC1=O,O,213.3

CC(=O)c1ccc(CN)s1

ion formed,atom,proton affinity (kcal/mol)
CC(=O)c1ccc(C[NH3+])s1,N,216.0
CC(=[OH+])c1ccc(CN)s1,O,215.5